Calculated bond dissociation enthalpy by substituent (isolated molecules, 298.15 K, from a machine-learned potential, ±0.02 eV):

substituent: molecule; product; bond dissociation enthalpy (eV)
- methylthio: CSCC(C)(C)S; CS[CH]C(C)(C)S + [H]; 3.980
- cyano: CC(C)(S)CC#N; CC(C)(S)[CH]C#N + [H]; 4.021
- phenyl: CC(C)(S)Cc1ccccc1; CC(C)(S)[CH]c1ccccc1 + [H]; 4.033
- dimethylamino: CN(C)CC(C)(C)S; CN(C)[CH]C(C)(C)S + [H]; 4.042
- mercapto: CC(C)(S)CS; CC(C)(S)[CH]S + [H]; 4.055
- carboxy: CC(C)(S)CC(=O)O; CC(C)(S)[CH]C(=O)O + [H]; 4.061
- carbamoyl: CC(C)(S)CC(N)=O; CC(C)(S)[CH]C(N)=O + [H]; 4.066
- hydroxy: CC(C)(S)CO; CC(C)(S)[CH]O + [H]; 4.115
- isopropyl: CC(C)CC(C)(C)S; CC(C)[CH]C(C)(C)S + [H]; 4.168
- tert-butyl: CC(C)(C)CC(C)(C)S; CC(C)(C)[CH]C(C)(C)S + [H]; 4.182
- acetoxy: CC(=O)OCC(C)(C)S; CC(=O)O[CH]C(C)(C)S + [H]; 4.215
- chloro: CC(C)(S)CCl; CC(C)(S)[CH]Cl + [H]; 4.254

- tert-butyl: CN(C)c1ccc(C(C)(C)C)nn1; CN(C)c1c[c]c(C(C)(C)C)nn1 + [H]; 4.744
- phenyl: CN(C)c1ccc(-c2ccccc2)nn1; CN(C)c1c[c]c(-c2ccccc2)nn1 + [H]; 4.746
- amino: CN(C)c1ccc(N)nn1; CN(C)c1c[c]c(N)nn1 + [H]; 4.784
- aminomethyl: CN(C)c1ccc(CN)nn1; CN(C)c1c[c]c(CN)nn1 + [H]; 4.803
- hydroxymethyl: CN(C)c1ccc(CO)nn1; CN(C)c1c[c]c(CO)nn1 + [H]; 4.816
- ethynyl: C#Cc1ccc(N(C)C)nn1; C#Cc1[c]cc(N(C)C)nn1 + [H]; 4.842
- bromo: CN(C)c1ccc(Br)nn1; CN(C)c1c[c]c(Br)nn1 + [H]; 4.864
- acetoxy: CC(=O)Oc1ccc(N(C)C)nn1; CC(=O)Oc1[c]cc(N(C)C)nn1 + [H]; 4.872
- methoxy: COc1ccc(N(C)C)nn1; COc1[c]cc(N(C)C)nn1 + [H]; 4.874
- fluoro: CN(C)c1ccc(F)nn1; CN(C)c1c[c]c(F)nn1 + [H]; 4.884
- acetyl: CC(=O)c1ccc(N(C)C)nn1; CC(=O)c1[c]cc(N(C)C)nn1 + [H]; 4.913
- carboxy: CN(C)c1ccc(C(=O)O)nn1; CN(C)c1c[c]c(C(=O)O)nn1 + [H]; 4.951

- H: CC(=O)Cc1ccc(Cl)cc1; C[C]=O + [CH2]c1ccc(Cl)cc1; 3.067
- trimethylsilyl: C[Si](C)(C)CC(=O)Cc1ccc(Cl)cc1; C[Si](C)(C)C[C]=O + [CH2]c1ccc(Cl)cc1; 3.074
- dimethylphosphino: CP(C)CC(=O)Cc1ccc(Cl)cc1; CP(C)C[C]=O + [CH2]c1ccc(Cl)cc1; 3.088
- acetoxy: CC(=O)OCC(=O)Cc1ccc(Cl)cc1; CC(=O)OC[C]=O + [CH2]c1ccc(Cl)cc1; 3.126
- carbamoyl: NC(=O)CC(=O)Cc1ccc(Cl)cc1; NC(=O)C[C]=O + [CH2]c1ccc(Cl)cc1; 3.142
- oxiranyl: O=C(Cc1ccc(Cl)cc1)CC1CO1; O=[C]CC1CO1 + [CH2]c1ccc(Cl)cc1; 3.144
- hydroxy: O=C(CO)Cc1ccc(Cl)cc1; O=[C]CO + [CH2]c1ccc(Cl)cc1; 3.181